Tautomers (computed, isolated molecules, 298.15 K, machine-learned potential, ±0.8 kcal/mol)

tautomer A	tautomer B	ΔH (A to B) (kcal/mol)	ΔG (A to B) (kcal/mol)
O=C(N=c1[nH]nns1)Nc1nnccc1CCO	O=C(Nc1nnns1)Nc1nnccc1CCO	-12.0	-12.0
O=C(N=c1nn[nH]s1)Nc1nnccc1CCO	O=C(Nc1nnns1)Nc1nnccc1CCO	-19.1	-19.2
OCCc1ccnnc1N=C(O)N=c1[nH]nns1	O=C(Nc1nnns1)Nc1nnccc1CCO	-17.1	-17.3
O=C(N=c1[nH]nccc1CCO)Nc1nnns1	O=C(Nc1nnns1)Nc1nnccc1CCO	0.7	0.1